Geometry (computed, isolated molecules, Å, at the energy minimum):

acetamidobenzene (CC(=O)Nc1ccccc1), C8H9NO:

19
C8H9NO
C -0.5375 -1.0951 2.4866
C 0.1294 -1.1383 1.2721
H 0.8048 -1.9569 1.0553
H 0.9841 -0.6440 -3.6935
C -0.9312 0.9234 0.5984
C 1.5244 0.0983 -3.1064
H -0.3768 -1.8818 3.2100
H -2.2662 1.7720 2.0297
C -1.4059 -0.0460 2.7696
C -0.0613 -0.1317 0.3220
H 1.2624 -1.0483 -0.9408
H 2.4484 -0.3522 -2.7482
C -1.5938 0.9518 1.8219
H -1.9270 -0.0084 3.7150
H -1.0791 1.6986 -0.1333
H 1.7526 0.9450 -3.7444
N 0.6586 -0.2475 -0.8804
C 0.6426 0.5760 -1.9758
O -0.0284 1.5851 -2.0578

Rotational constants (GHz): 3.735, 0.788, 0.654

CC(C)COC(=O)NCC(C)(C)C, C10H21NO2:

34
C10H21NO2
H -0.4592 0.4564 -2.6303
H -0.1175 -2.1592 1.3742
H 1.5760 0.2499 -0.2556
H 2.9999 0.6234 -1.2285
C 1.7221 1.8524 -3.3146
H 0.9303 3.7355 -1.4832
H 2.5042 3.0997 -1.0009
H -1.1298 -1.0710 4.0465
C -0.3772 -1.1663 3.2608
H 1.5647 0.9694 -3.9355
H -1.1997 1.8187 -0.1243
H -2.0694 -3.3697 3.3879
O -1.8152 -0.1514 0.8941
H -0.4136 -3.9120 3.1326
H 1.0821 2.7290 -0.0337
H 1.2119 2.6945 -3.7857
H 1.7593 -0.4776 -1.8495
H -2.4848 -2.0919 0.6790
O -0.9990 -1.2025 -0.9462
H 0.5205 -1.5927 3.7077
C -2.1054 -1.4371 1.4611
N -0.9500 1.0682 -0.7407
H -1.6026 -4.0843 1.8410
H -0.1374 -0.1671 2.9007
C 1.4396 2.8701 -1.0547
H 2.7902 2.0706 -3.3027
C 1.2049 1.6202 -1.8982
C -1.2296 -0.1884 -0.3254
C -1.2668 -3.4366 2.6506
C -0.8931 -2.0527 2.1358
C -0.2984 1.3327 -2.0035
H -2.8915 -1.2448 2.1909
H -0.7927 2.1836 -2.4775
C 1.9270 0.4313 -1.2719

Rotational constants (GHz): 1.593, 0.345, 0.334